Computed proton affinities (gas phase, 298.15 K, from a machine-learned potential, ±0.5 kcal/mol):

CNC1COC(C(C)(C)C)N1:

| ion formed | atom | proton affinity (kcal/mol) |
| --- | --- | --- |
| C[NH2+]C1COC(C(C)(C)C)N1 | N | 230.4 |
| CNC1COC(C(C)(C)C)[NH2+]1 | N | 228.1 |

C=CCOCC=CB(O)O:

| ion formed | atom | proton affinity (kcal/mol) |
| --- | --- | --- |
| C=CC[OH+]CC=CB(O)O | O | 209.9 |

CCCCCCCC=O:

| ion formed | atom | proton affinity (kcal/mol) |
| --- | --- | --- |
| CCCCCCCC=[OH+] | O | 191.2 |

O=Cc1nnsn1:

| ion formed | atom | proton affinity (kcal/mol) |
| --- | --- | --- |
| O=Cc1nsn[nH+]1 | N | 193.3 |
| O=Cc1nns[nH+]1 | N | 181.8 |
| O=Cc1n[nH+]sn1 | N | 181.7 |
| [OH+]=Cc1nnsn1 | O | 181.6 |

COC(=O)c1nc(N)n(C(=O)OC)n1:

| ion formed | atom | proton affinity (kcal/mol) |
| --- | --- | --- |
| COC(=O)c1nn(C(=O)OC)c(N)[nH+]1 | N | 223.3 |
| COC(=O)c1nc(N)n(C(=O)OC)[nH+]1 | N | 217.4 |
| COC(=O)n1nc(C(=[OH+])OC)nc1N | O | 210.6 |
| COC(=O)c1nc(N)n(C(=[OH+])OC)n1 | O | 196.9 |
| COC(=O)c1nc([NH3+])n(C(=O)OC)n1 | N | 195.4 |
| COC(=O)n1nc(C(=O)[OH+]C)nc1N | O | 192.1 |

O=C(CC1CCC1)c1ccc(Cl)cc1:

| ion formed | atom | proton affinity (kcal/mol) |
| --- | --- | --- |
| [OH+]=C(CC1CCC1)c1ccc(Cl)cc1 | O | 207.7 |

CC(=O)c1cccc(NCc2ccccc2)c1:

| ion formed | atom | proton affinity (kcal/mol) |
| --- | --- | --- |
| CC(=O)c1cccc([NH2+]Cc2ccccc2)c1 | N | 221.2 |
| CC(=[OH+])c1cccc(NCc2ccccc2)c1 | O | 213.7 |

COc1cccc(NCBr)c1:

| ion formed | atom | proton affinity (kcal/mol) |
| --- | --- | --- |
| COc1cccc([NH2+]CBr)c1 | N | 209.9 |
| C[OH+]c1cccc(NCBr)c1 | O | 189.9 |

Fc1cc([SiH3])on1:

| ion formed | atom | proton affinity (kcal/mol) |
| --- | --- | --- |
| Fc1cc([SiH3])o[nH+]1 | N | 198.8 |

CC(C)c1ccc2ccc(C3CC3)nc2c1:

| ion formed | atom | proton affinity (kcal/mol) |
| --- | --- | --- |
| CC(C)c1ccc2ccc(C3CC3)[nH+]c2c1 | N | 235.4 |